Distorted molecules, calculated positions (bohr), relaxed positions (bohr), forces (hartree/bohr, ±0.00018) and work on the way back, half of force times distance (hartree). Atoms in the order of the SMILES, hydrogens last

C[S@](=O)/C=C\C=C/[S@](C)=O

atom x y z x0 y0 z0 Fx Fy Fz work
C1 -3.830 5.780 1.876 -3.884 5.819 1.959 -0.0262 0.0106 -0.0360 -0.0006
S2 -0.488 5.525 1.491 -0.507 5.553 1.625 0.0017 0.0282 -0.0263 -0.0014
O3 0.095 5.609 -1.313 0.023 5.590 -1.124 -0.0075 -0.0091 0.0309 0.0033
C4 -0.261 2.585 2.888 -0.309 2.445 2.840 0.0039 -0.0574 -0.0101 0.0042
C5 0.594 0.399 1.719 0.670 0.375 1.745 0.0105 -0.0198 0.0462 0.0012
C6 1.685 0.187 -0.810 1.688 0.236 -0.808 -0.0202 0.0569 0.0104 0.0014
C7 2.630 -1.743 -2.012 2.612 -1.847 -1.922 -0.0266 -0.0699 0.0916 0.0080
S8 2.943 -4.999 -0.511 3.000 -4.903 -0.624 0.0419 0.0193 -0.0970 0.0076
C9 1.081 -6.599 -3.037 1.208 -6.514 -3.025 0.0846 0.0054 0.0101 0.0057
O10 1.663 -5.251 1.817 1.551 -5.168 1.759 -0.0434 -0.0027 0.0667 0.0004
H11 -4.335 5.451 3.775 -4.405 5.545 3.928 -0.0024 0.0018 0.0254 0.0021
H12 -4.485 7.662 1.219 -4.379 7.717 1.349 0.0113 -0.0074 0.0097 0.0010
H13 -4.996 4.466 0.737 -4.765 4.411 0.748 0.0175 -0.0017 0.0016 0.0021
H14 -0.989 2.514 4.873 -0.946 2.363 4.787 0.0105 0.0026 -0.0205 0.0009
H15 0.841 -1.423 2.937 0.713 -1.341 2.851 -0.0124 0.0388 -0.0209 0.0033
H16 1.685 1.987 -1.801 1.704 1.968 -1.890 0.0010 -0.0021 -0.0029 0.0002
H17 3.366 -1.723 -3.719 3.403 -1.728 -3.811 0.0351 0.0043 -0.0802 0.0043
H18 1.312 -8.549 -2.665 1.266 -8.511 -2.546 -0.0089 -0.0194 0.0042 0.0001
H19 2.035 -6.139 -4.782 2.078 -6.199 -4.863 0.0052 0.0000 -0.0058 0.0003
H20 -0.625 -5.808 -3.073 -0.721 -5.810 -2.980 -0.0757 0.0214 0.0031 0.0038

Sum of the work: 0.0478 hartree. Energy above the relaxed shape: 0.0473 hartree

C/N=C(/COC(C)=O)c1ccc(F)cc1

atom x y z x0 y0 z0 Fx Fy Fz work
C1 -1.200 4.264 1.871 -1.279 4.091 2.001 -0.0148 -0.0426 0.0115 0.0050
N2 -2.264 1.658 1.193 -2.328 1.754 1.024 -0.0247 0.0961 -0.0014 0.0055
C3 -0.860 -0.093 0.718 -0.914 -0.153 0.680 0.0692 -0.0931 0.0213 0.0005
C4 -2.090 -2.585 -0.171 -2.052 -2.538 -0.411 0.0574 0.1052 -0.1409 0.0205
O5 -4.257 -1.882 -1.438 -4.446 -2.128 -1.541 -0.0740 0.0071 -0.0232 0.0073
C6 -4.178 -0.603 -3.953 -4.347 -0.815 -3.723 -0.1566 -0.0799 0.1398 0.0378
C7 -6.946 -0.163 -4.808 -6.944 -0.190 -4.646 0.0231 -0.1272 0.2717 0.0237
O8 -2.270 -0.438 -4.789 -2.396 -0.245 -4.748 0.1584 0.0390 -0.1021 -0.0083
C9 2.054 -0.489 1.236 1.839 -0.355 1.238 -0.0496 0.0141 -0.0791 0.0062
C10 3.686 -0.667 -1.138 3.542 -0.650 -0.757 0.0292 -0.0071 0.2432 0.0442
C11 6.074 -0.965 -0.429 6.119 -0.843 -0.298 0.0680 0.0208 0.0438 0.0057
C12 7.084 -0.599 2.246 6.952 -0.769 2.179 -0.0236 -0.0358 -0.0307 0.0056
F13 9.693 -1.127 2.495 9.436 -0.970 2.639 -0.0498 0.0197 0.0006 0.0080
C14 5.345 -0.391 4.269 5.318 -0.500 4.202 0.0790 -0.0132 0.0063 -0.0006
C15 2.819 -0.626 3.636 2.745 -0.285 3.711 -0.0307 0.0528 0.0865 0.0134
H16 0.857 4.150 2.148 0.776 4.105 2.174 -0.0045 0.0093 -0.0120 -0.0002
H17 -1.986 4.404 3.784 -2.109 4.462 3.849 -0.0010 0.0178 -0.0057 0.0004
H18 -1.970 5.687 0.510 -1.863 5.620 0.755 0.0118 -0.0137 0.0163 0.0031
H19 -2.416 -3.942 1.021 -2.367 -3.904 1.095 -0.0174 -0.0738 0.0718 0.0008
H20 -0.798 -3.172 -1.848 -0.747 -3.354 -1.781 -0.0071 -0.0060 0.0350 0.0015
H21 -8.185 -1.772 -4.569 -8.144 -1.855 -4.583 0.0086 -0.0059 -0.0031 0.0004
H22 -6.777 0.431 -6.292 -6.834 0.555 -6.550 0.0181 0.1129 -0.2997 0.0451
H23 -7.591 1.200 -3.590 -7.756 1.223 -3.389 -0.0190 0.0356 0.0297 0.0050
H24 2.634 -0.546 -2.511 2.838 -0.690 -2.676 -0.0842 0.0074 -0.1620 0.0042
H25 7.555 -1.059 -1.748 7.468 -1.045 -1.815 0.0190 -0.0065 -0.0180 -0.0003
H26 6.041 -0.178 6.304 6.057 -0.459 6.103 -0.0118 -0.0052 -0.0349 0.0041
H27 1.489 0.009 5.541 1.435 -0.061 5.263 0.0270 -0.0278 -0.0648 0.0093

Sum of the work: 0.2481 hartree. Energy above the relaxed shape: 0.2463 hartree

CC(=O)CC(=O)C(=O)CC1CC1

atom x y z x0 y0 z0 Fx Fy Fz work
C1 6.731 1.259 2.855 6.571 1.248 2.864 -0.1033 0.0414 0.0175 0.0081
C2 4.002 0.067 2.696 3.990 0.085 2.671 -0.0012 0.0069 -0.0156 0.0003
O3 2.002 1.106 3.261 2.084 1.186 3.302 0.0342 -0.0051 0.0003 0.0012
C4 3.844 -2.589 1.569 3.841 -2.583 1.629 0.0105 0.0069 0.0334 0.0010
C5 1.176 -3.219 1.098 1.132 -3.204 1.013 0.0149 0.1030 -0.0731 0.0036
O6 0.096 -4.923 1.861 -0.041 -4.911 1.969 -0.0581 -0.1017 0.0520 0.0062
C7 -0.213 -1.461 -0.975 -0.087 -1.518 -1.004 0.0648 -0.0169 0.0065 0.0045
O8 1.280 -0.596 -2.523 1.276 -0.493 -2.530 -0.0282 0.0006 0.0081 0.0001
C9 -3.012 -1.424 -0.919 -2.918 -1.329 -0.968 0.0286 0.0515 -0.0164 0.0042
C10 -3.929 0.516 -2.773 -3.918 0.555 -2.831 -0.0125 0.0093 -0.0390 0.0012
C11 -6.468 1.713 -2.303 -6.427 1.779 -2.331 0.0224 0.0218 -0.0255 0.0015
C12 -4.157 3.316 -1.976 -4.026 3.282 -2.071 0.0258 -0.0046 -0.0430 0.0038
H13 7.323 1.670 1.049 7.260 1.631 0.959 0.0136 0.0076 -0.0426 0.0013
H14 6.454 3.025 3.921 6.476 2.997 3.928 0.0082 -0.0072 -0.0031 0.0002
H15 7.889 0.046 3.715 7.893 -0.063 3.745 0.0480 -0.0467 0.0347 0.0032
H16 5.010 -2.887 -0.032 5.012 -2.727 -0.062 0.0099 0.0044 -0.0188 0.0006
H17 4.519 -3.913 2.987 4.541 -3.915 3.037 0.0021 -0.0020 0.0047 0.0001
H18 -3.408 -0.824 0.968 -3.474 -0.835 0.961 -0.0130 -0.0040 0.0160 0.0004
H19 -3.547 -3.268 -1.321 -3.672 -3.228 -1.281 -0.0198 -0.0346 -0.0016 0.0005
H20 -3.424 0.142 -4.846 -3.450 0.182 -4.782 -0.0068 0.0072 0.0362 0.0014
H21 -7.307 1.270 -0.601 -7.409 1.254 -0.618 -0.0236 -0.0117 0.0291 0.0010
H22 -7.637 2.373 -3.821 -7.636 2.174 -3.924 -0.0068 -0.0097 -0.0043 0.0012
H23 -3.567 4.760 -3.474 -3.618 4.690 -3.489 -0.0143 -0.0241 0.0261 0.0010
H24 -3.490 3.679 -0.136 -3.398 3.751 -0.187 0.0047 0.0077 0.0183 0.0000

Sum of the work: 0.0467 hartree. Energy above the relaxed shape: 0.0466 hartree

N[C@H]1COC(=O)[C@@H]1N

atom x y z x0 y0 z0 Fx Fy Fz work
N1 -3.028 1.973 -1.312 -3.000 1.813 -1.224 0.0647 -0.1036 0.0214 0.0101
C2 -0.322 1.499 -0.025 -0.537 1.313 -0.141 -0.1191 -0.0900 -0.1040 0.0272
C3 -0.769 1.681 2.512 -0.507 1.477 2.732 0.0354 -0.0813 0.0926 0.0231
O4 1.876 -0.058 3.773 1.576 -0.098 3.511 -0.0711 -0.0022 -0.0649 0.0192
C5 2.072 -1.940 1.804 2.101 -1.794 1.667 -0.1428 0.1465 -0.0144 0.0096
O6 3.729 -3.164 1.977 3.790 -3.288 1.809 0.1879 -0.1606 0.0061 0.0152
C7 0.207 -1.855 -0.888 0.258 -1.414 -0.515 -0.0054 0.1336 0.1899 0.0647
N8 1.219 -1.949 -3.144 1.181 -1.972 -3.020 -0.0447 -0.1319 -0.0659 -0.0017
H9 -3.452 3.603 -0.832 -3.381 3.687 -1.229 -0.0315 0.0876 -0.0015 0.0029
H10 -3.019 1.285 -3.080 -2.997 1.242 -3.050 -0.0028 0.0175 -0.0051 -0.0005
H11 0.803 2.814 -0.844 0.974 2.523 -0.894 0.0518 0.0276 -0.0198 0.0009
H12 -2.244 1.025 3.756 -2.263 0.726 3.502 -0.0160 -0.0183 -0.0230 0.0058
H13 -0.094 3.072 3.516 -0.163 3.358 3.477 0.0324 0.0949 0.0361 0.0117
H14 -1.302 -2.887 -0.009 -1.393 -2.597 -0.133 -0.0199 -0.0063 -0.0283 0.0017
H15 1.568 -3.980 -3.298 1.480 -3.851 -3.204 -0.0066 0.0418 -0.0171 0.0022
H16 2.848 -1.310 -3.193 2.880 -1.134 -3.289 0.0878 0.0448 -0.0022 0.0055

Sum of the work: 0.1977 hartree. Energy above the relaxed shape: 0.2327 hartree

C/N=C(\Cc1cccs1)c1ccc(C#N)cc1

atom x y z x0 y0 z0 Fx Fy Fz work
C1 3.554 -5.131 0.676 3.716 -5.063 0.816 0.0544 0.0724 0.0391 0.0096
N2 3.513 -2.258 -0.061 3.551 -2.440 0.012 0.0522 -0.0882 0.0258 0.0100
C3 1.485 -1.497 -0.881 1.453 -1.586 -0.813 -0.0816 -0.0246 -0.0299 0.0014
C4 -1.070 -3.098 -1.004 -0.949 -3.121 -1.043 0.0411 0.0211 -0.0086 0.0024
C5 -2.549 -2.770 1.297 -2.579 -2.861 1.269 -0.0344 -0.0403 -0.0508 0.0031
C6 -1.949 -2.264 3.590 -1.924 -1.978 3.607 0.0746 0.0814 0.0943 0.0134
C7 -4.084 -2.008 5.305 -3.967 -2.033 5.359 0.1042 0.0326 0.1028 0.0085
C8 -6.136 -2.941 4.484 -6.136 -2.957 4.315 -0.0516 -0.0398 -0.0883 0.0078
S9 -5.643 -3.824 1.141 -5.704 -3.760 1.208 -0.0198 0.0101 0.0278 0.0019
C10 1.477 1.019 -1.841 1.356 1.121 -1.570 -0.2026 -0.0091 0.0100 0.0131
C11 -0.995 2.430 -2.173 -0.941 2.389 -1.836 0.0274 -0.0169 0.0314 0.0064
C12 -1.048 5.068 -2.392 -0.997 4.927 -2.501 -0.0458 -0.0454 -0.0155 0.0029
C13 1.050 6.339 -2.881 1.258 6.215 -2.928 0.1529 -0.0494 -0.0091 0.0192
C14 1.466 8.738 -3.793 1.210 8.835 -3.625 -0.0530 0.1002 -0.0128 0.0106
N15 0.955 10.878 -4.297 1.175 10.951 -4.185 0.0276 -0.0511 0.0066 0.0015
C16 3.575 4.831 -2.737 3.570 4.961 -2.676 -0.1099 0.0355 0.0307 0.0035
C17 3.379 2.432 -1.723 3.610 2.438 -1.992 0.2254 0.0646 -0.0572 0.0339
H18 5.252 -5.216 1.929 5.398 -5.286 1.970 -0.0078 -0.0060 -0.0173 -0.0007
H19 2.129 -5.599 1.931 2.079 -5.678 1.910 -0.0387 -0.0071 0.0191 0.0010
H20 3.695 -6.434 -0.784 3.913 -6.296 -0.826 0.0029 -0.0147 -0.0334 0.0000
H21 -0.530 -5.066 -1.178 -0.466 -5.100 -1.348 -0.0031 -0.0021 -0.0075 0.0006
H22 -2.284 -2.483 -2.535 -1.994 -2.506 -2.709 0.0068 -0.0028 -0.0100 0.0019
H23 0.098 -1.370 4.145 -0.051 -1.296 4.050 -0.0532 -0.0273 -0.0139 0.0036
H24 -3.709 -1.349 7.485 -3.828 -1.413 7.295 -0.0135 -0.0163 -0.0603 0.0071
H25 -7.932 -3.302 5.192 -7.953 -3.204 5.194 -0.0245 -0.0004 0.0151 0.0003
H26 -2.859 1.657 -1.670 -2.704 1.424 -1.480 0.0140 -0.0087 -0.0093 0.0012
H27 -2.861 5.897 -2.674 -2.777 5.910 -2.687 -0.0101 0.0094 0.0057 -0.0004
H28 5.269 5.833 -2.803 5.310 5.972 -3.019 0.0245 0.0127 -0.0075 0.0022
H29 5.526 1.566 -1.892 5.375 1.440 -1.772 -0.0582 0.0103 0.0232 0.0051

Sum of the work: 0.1709 hartree. Energy above the relaxed shape: 0.1801 hartree